Effects of one substituent, calculated (isolated molecules, 298.15 K, ±2 kJ/mol)

Bond dissociation enthalpy

substituent,molecule,product,bond dissociation enthalpy (kJ/mol)
tert-butyl,COC(=O)CN(C)C(=O)CC(C)(C)C,C[N]CC(=O)OC + CC(C)(C)C[C]=O,387
bromo,COC(=O)CN(C)C(=O)CBr,C[N]CC(=O)OC + O=[C]CBr,388
cyclopropyl,COC(=O)CN(C)C(=O)CC1CC1,C[N]CC(=O)OC + O=[C]CC1CC1,389
amino,COC(=O)CN(C)C(=O)CN,C[N]CC(=O)OC + NC[C]=O,389
H,COC(=O)CN(C)C(C)=O,C[N]CC(=O)OC + C[C]=O,390
methyl,CCC(=O)N(C)CC(=O)OC,CC[C]=O + C[N]CC(=O)OC,390
chloro,COC(=O)CN(C)C(=O)CCl,C[N]CC(=O)OC + O=[C]CCl,390
ethyl,CCCC(=O)N(C)CC(=O)OC,CCC[C]=O + C[N]CC(=O)OC,390
dimethylamino,COC(=O)CN(C)C(=O)CN(C)C,C[N]CC(=O)OC + CN(C)C[C]=O,390
isopropyl,COC(=O)CN(C)C(=O)CC(C)C,C[N]CC(=O)OC + CC(C)C[C]=O,390
mercapto,COC(=O)CN(C)C(=O)CS,C[N]CC(=O)OC + O=[C]CS,391
benzyl,COC(=O)CN(C)C(=O)CCc1ccccc1,C[N]CC(=O)OC + O=[C]CCc1ccccc1,391
vinyl,C=CCC(=O)N(C)CC(=O)OC,C=CC[C]=O + C[N]CC(=O)OC,392
methoxy,COCC(=O)N(C)CC(=O)OC,COC[C]=O + C[N]CC(=O)OC,392
fluoro,COC(=O)CN(C)C(=O)CF,C[N]CC(=O)OC + O=[C]CF,392
acetoxy,COC(=O)CN(C)C(=O)COC(C)=O,C[N]CC(=O)OC + CC(=O)OC[C]=O,393
trifluoromethyl,COC(=O)CN(C)C(=O)CC(F)(F)F,C[N]CC(=O)OC + O=[C]CC(F)(F)F,393
propargyl,C#CCCC(=O)N(C)CC(=O)OC,C#CCC[C]=O + C[N]CC(=O)OC,394
methoxycarbonyl,COC(=O)CC(=O)N(C)CC(=O)OC,COC(=O)C[C]=O + C[N]CC(=O)OC,394
phenyl,COC(=O)CN(C)C(=O)Cc1ccccc1,C[N]CC(=O)OC + O=[C]Cc1ccccc1,395
aminomethyl,COC(=O)CN(C)C(=O)CCN,C[N]CC(=O)OC + NCC[C]=O,395
methylthio,COC(=O)CN(C)C(=O)CSC,C[N]CC(=O)OC + CSC[C]=O,395
nitro,COC(=O)CN(C)C(=O)C[N+](=O)[O-],C[N]CC(=O)OC + O=[C]C[N+](=O)[O-],395
ethynyl,C#CCC(=O)N(C)CC(=O)OC,C#CC[C]=O + C[N]CC(=O)OC,395
chloromethyl,COC(=O)CN(C)C(=O)CCCl,C[N]CC(=O)OC + O=[C]CCCl,396
formyl,COC(=O)CN(C)C(=O)CC=O,C[N]CC(=O)OC + O=[C]CC=O,397
hydroxymethyl,COC(=O)CN(C)C(=O)CCO,C[N]CC(=O)OC + O=[C]CCO,400
acetyl,COC(=O)CN(C)C(=O)CC(C)=O,C[N]CC(=O)OC + CC(=O)C[C]=O,402
cyano,COC(=O)CN(C)C(=O)CC#N,C[N]CC(=O)OC + N#CC[C]=O,402
carbamoyl,COC(=O)CN(C)C(=O)CC(N)=O,C[N]CC(=O)OC + NC(=O)C[C]=O,405
hydroxy,COC(=O)CN(C)C(=O)CO,C[N]CC(=O)OC + O=[C]CO,405
acetamido,COC(=O)CN(C)C(=O)CNC(C)=O,C[N]CC(=O)OC + CC(=O)NC[C]=O,405
carboxy,COC(=O)CN(C)C(=O)CC(=O)O,C[N]CC(=O)OC + O=[C]CC(=O)O,406
methylsulfonyl,COC(=O)CN(C)C(=O)CS(C)(=O)=O,C[N]CC(=O)OC + CS(=O)(=O)C[C]=O,411

substituent,molecule,product,bond dissociation enthalpy (kJ/mol)
dimethylamino,COCCC(O)(OC)N(C)C,COCCC([O])(O)N(C)C + [CH3],346
2-oxopropyl,COCCC(O)(CC(C)=O)OC,COCCC([O])(O)CC(C)=O + [CH3],351
chloromethyl,COCCC(O)(CCl)OC,COCCC([O])(O)CCl + [CH3],354
H,COCCC(O)OC,COCCC([O])O + [CH3],357
4-chlorophenyl,COCCC(O)(OC)c1ccc(Cl)cc1,COCCC([O])(O)c1ccc(Cl)cc1 + [CH3],360
4-methoxyphenyl,COCCC(O)(OC)c1ccc(OC)cc1,COCCC([O])(O)c1ccc(OC)cc1 + [CH3],360
acetamido,COCCC(O)(NC(C)=O)OC,COCCC([O])(O)NC(C)=O + [CH3],360
4-fluorophenyl,COCCC(O)(OC)c1ccc(F)cc1,COCCC([O])(O)c1ccc(F)cc1 + [CH3],361
4-cyanophenyl,COCCC(O)(OC)c1ccc(C#N)cc1,COCCC([O])(O)c1ccc(C#N)cc1 + [CH3],363
cyano,COCCC(O)(C#N)OC,COCCC([O])(O)C#N + [CH3],375

Proton affinity

substituent,molecule,product,proton affinity (kJ/mol)
cyano,CCCC(=O)CC#N,CCCC(=[OH+])CC#N,783
trifluoromethyl,CCCC(=O)CC(F)(F)F,CCCC(=[OH+])CC(F)(F)F,796
nitro,CCCC(=O)C[N+](=O)[O-],CCCC(=[OH+])C[N+](=O)[O-],804
fluoro,CCCC(=O)CF,CCCC(=[OH+])CF,809
chloro,CCCC(=O)CCl,CCCC(=[OH+])CCl,819
bromo,CCCC(=O)CBr,CCCC(=[OH+])CBr,822
mercapto,CCCC(=O)CS,CCCC(=[OH+])CS,827
H,CCCC(C)=O,CCCC(C)=[OH+],828
methylsulfonyl,CCCC(=O)CS(C)(=O)=O,CCCC(=[OH+])CS(C)(=O)=O,833
azido,CCCC(=O)CN=[N+]=[N-],CCCC(=[OH+])CN=[N+]=[N-],833
hydroxymethyl,CCCC(=O)CCO,CCCC(=[OH+])CCO,834
hydroxy,CCCC(=O)CO,CCCC(=[OH+])CO,837
methyl,CCCC(=O)CC,CCCC(=[OH+])CC,838
ethynyl,C#CCC(=O)CCC,C#CCC(=[OH+])CCC,839
isopropyl,CCCC(=O)CC(C)C,CCCC(=[OH+])CC(C)C,843
ethyl,CCCC(=O)CCC,CCCC(=[OH+])CCC,843
methylthio,CCCC(=O)CSC,CCCC(=[OH+])CSC,850
vinyl,C=CCC(=O)CCC,C=CCC(=[OH+])CCC,851
formyl,CCCC(=O)CC=O,CCCC(=[OH+])CC=O,853
tert-butyl,CCCC(=O)CC(C)(C)C,CCCC(=[OH+])CC(C)(C)C,854
methylperoxy,CCCC(=O)COOC,CCCC(=[OH+])COOC,855
isopropenyl,C=C(C)CC(=O)CCC,C=C(C)CC(=[OH+])CCC,859
methoxy,CCCC(=O)COC,CCCC(=[OH+])COC,860
carboxy,CCCC(=O)CC(=O)O,CCCC(=[OH+])CC(=O)O,861
cyclopropyl,CCCC(=O)CC1CC1,CCCC(=[OH+])CC1CC1,863
phenyl,CCCC(=O)Cc1ccccc1,CCCC(=[OH+])Cc1ccccc1,863
benzyl,CCCC(=O)CCc1ccccc1,CCCC(=[OH+])CCc1ccccc1,868
acetyl,CCCC(=O)CC(C)=O,CCCC(=[OH+])CC(C)=O,875
methoxycarbonyl,CCCC(=O)CC(=O)OC,CCCC(=[OH+])CC(=O)OC,882
trimethylsilyl,CCCC(=O)C[Si](C)(C)C,CCCC(=[OH+])C[Si](C)(C)C,883